Electron affinities of radicals, calculated (gas phase, 298.15 K, ±0.5 kcal/mol):

radical,anion,electron affinity (kcal/mol)
CC(C[CH]C(=O)O)C(F)(F)F,CC(C[CH-]C(=O)O)C(F)(F)F,48.6
COC[CH]C(=O)OCP(C)C,COC[CH-]C(=O)OCP(C)C,51.1
[NH]C(F)(F)c1c[nH]nn1,[NH-]C(F)(F)c1c[nH]nn1,57.8
CC(CCC([O])=O)C(F)(F)F,CC(CCC(=O)[O-])C(F)(F)F,86.0
NC(F)(F)C1=C[N]N=N1,NC(F)(F)c1c[n-]nn1,92.7